Acidities of [N-]=[N+]=NC1CCCC1[N+](=O)[O-], calculated (gas phase, 298.15 K, ±2 kJ/mol)

ion formed: atom; deprotonation enthalpy (kJ/mol)
[N-]=[N+]=NC1CCC[C-]1[N+](=O)[O-]: C; 1438.3